## Computed deprotonation enthalpies (isolated molecules, 298.15 K, from a machine-learned potential, ±0.02 eV)

### OC(CCF)Oc1ccccc1

| ion formed | atom | deprotonation enthalpy (eV) |
| --- | --- | --- |
| [O-]C(CCF)Oc1ccccc1 | O | 15.138 |

### OC(CCF)c1ccc(Cl)cc1

| ion formed | atom | deprotonation enthalpy (eV) |
| --- | --- | --- |
| [O-]C(CCF)c1ccc(Cl)cc1 | O | 15.499 |

### OC(CCl)CCc1ccccc1

| ion formed | atom | deprotonation enthalpy (eV) |
| --- | --- | --- |
| [O-]C(CCl)CCc1ccccc1 | O | 15.602 |

### OC(CCl)CCl

| ion formed | atom | deprotonation enthalpy (eV) |
| --- | --- | --- |
| [O-]C(CCl)CCl | O | 15.553 |

### OC(CS)CCl

| ion formed | atom | deprotonation enthalpy (eV) |
| --- | --- | --- |
| OC(C[S-])CCl | S | 14.682 |

### OC(CS)Cc1ccccc1

| ion formed | atom | deprotonation enthalpy (eV) |
| --- | --- | --- |
| OC(C[S-])Cc1ccccc1 | S | 14.792 |

### OC(Cc1ccccc1)C(F)F

| ion formed | atom | deprotonation enthalpy (eV) |
| --- | --- | --- |
| [O-]C(Cc1ccccc1)C(F)F | O | 15.584 |

### OC(Cc1ccccc1)C1CC1

| ion formed | atom | deprotonation enthalpy (eV) |
| --- | --- | --- |
| [O-]C(Cc1ccccc1)C1CC1 | O | 15.902 |